Isomers (computed, gas phase, 298.15 K)

C13H24O (±0.6 kcal/mol):

isomer: enthalpy above the lowest of these (kcal/mol)
CC[C@@]1(C(C)(C)C)C[C@@H]2COC[C@@H]2C1: 2.2
CC(C)(C)[C@H]1CC[C@H]2CCOCC[C@@H]21: 0.0

C11H8F2N2O2 (±0.7 kcal/mol):

CO[C@H]1c2c(C=O)ncnc2[C@@H]1C#CC(F)F: 71.9
O=C(Cc1nnc(C(F)F)o1)c1ccccc1: 0.0

C10H11NO2 (±0.6 kcal/mol):

CN(C)c1cc2ccc(O)cc2o1: 0.0
COc1ccc2cc(CN)oc2c1: 3.5

C4H10Si2 (±0.16 kcal/mol):

[SiH3]/C=C\C=C/[SiH3]: 3.4
[SiH3]/C=C/C=C/[SiH3]: 0.0
[SiH3]/C=C\C=C\[SiH3]: 1.7

C15H31NO2SSi (±0.3 kcal/mol):

CO[C@H]1C[C@H]([C@H](CC[C@H]2CCSC2)[Si](C)(C)C)N[C@H]1O: 0.5
CO[C@H]1C[C@H]([C@@H](CC[C@@H]2CCSC2)[Si](C)(C)C)N[C@H]1O: 0.5
CO[C@H]1C[C@H]([C@@H](CC[C@@H]2CCSC2)[Si](C)(C)C)N[C@@H]1O: 0.0
CO[C@H]1C[C@@H]([C@H](CC[C@@H]2CCSC2)[Si](C)(C)C)N[C@H]1O: 1.1

C5H8O (±0.3 kcal/mol):

C=CCCC=O: 0.8
C=C[C@H](C)C=O: 0.0
C#CCCOC: 33.5
C#C[C@H](C)CO: 21.9

C6H10O5S (±0.5 kcal/mol):

COC(=O)C[C@H](C=O)S(C)(=O)=O: 0.0
COC(=O)CC(=O)[C@H](O)[S@@](C)=O: 7.2
CS(=O)(=O)C(=O)/C=C/[C@H](O)CO: 23.1

C8H16N2O2S (±0.2 kcal/mol):

NC(=O)[C@H]1N[C@H](CCO)CC[C@@H]1S: 1.5
NC(=O)[C@H]1N[C@H](CCO)CC[C@H]1S: 0.7
NC(=O)[C@H]1N[C@@H](CCO)CC[C@H]1S: 6.3
NC(=O)[C@H]1N[C@@H](CCO)CC[C@@H]1S: 0.0